## Tautomeric equilibria (calculated, gas phase, 298.15 K, machine-learned potential, ±3 kJ/mol)

| tautomer A | tautomer B | ΔH (A to B) (kJ/mol) | ΔG (A to B) (kJ/mol) | B at equilibrium (%) |
| --- | --- | --- | --- | --- |
| OC(=CC1CC1)OCCc1ccccc1 | O=C(CC1CC1)OCCc1ccccc1 | -109.5 | -105.9 | >99 |